Tautomers (calculated, gas phase, 298.15 K, ±2 kJ/mol)

tautomer A,tautomer B,ΔH (A to B) (kJ/mol),ΔG (A to B) (kJ/mol)
C=CCCC(CC=O)C(C)(C)C,C=CCCC(C=CO)C(C)(C)C,26.9,25.6